Electron affinities of radicals, calculated (isolated molecules, 298.15 K, ±2 kJ/mol)

| radical | anion | electron affinity (kJ/mol) |
| --- | --- | --- |
| [NH]c1cccc(C(=O)NCF)c1 | [NH-]c1cccc(C(=O)NCF)c1 | 200 |
| [NH]c1cccc(C(=O)NC[N+](=O)[O-])c1 | [NH-]c1cccc(C(=O)NC[N+](=O)[O-])c1 | 214 |
| Nc1cccc(C(=O)[N]CF)c1 | Nc1cccc(C(=O)[N-]CF)c1 | 311 |
| Nc1cccc(C(=O)[N]C[N+](=O)[O-])c1 | Nc1cccc(C(=O)[N-]C[N+](=O)[O-])c1 | 350 |
| O=C([N]CBr)c1cccc(C(F)(F)F)c1 | O=C([N-]CBr)c1cccc(C(F)(F)F)c1 | 366 |